Reaction thermochemistry, calculated (isolated molecules, 298.15 K, ±3 kJ/mol)

reaction,type,reaction enthalpy (kJ/mol),ΔG (kJ/mol)
NN1CCN(C=O)CC1Cl + Cl ⇌ NN1CCN(C=O)CC1 + ClCl,reverse of the chlorination of a saturated carbon,147.5,144.1
NN1CCN(C=O)C(Cl)C1 + Cl ⇌ NN1CCN(C=O)CC1 + ClCl,reverse of the chlorination of a saturated carbon,127.2,125.0